Bond dissociation enthalpies of CC(=O)SCP(C)C (computed, isolated molecules, 298.15 K, from a machine-learned potential, ±0.5 kcal/mol)

| bond | radicals formed | bond dissociation enthalpy (kcal/mol) |
| --- | --- | --- |
| C-H | [CH2]P(C)CSC(C)=O + hydrogen atom ([H]) | 97.8 |
| C-H | [CH2]C(=O)SCP(C)C + hydrogen atom ([H]) | 97.0 |
| C-H | CC(=O)S[CH]P(C)C + hydrogen atom ([H]) | 92.1 |
| C-C | methyl radical ([CH3]) + CP(C)CS[C]=O | 84.1 |
| C-S | acetyl radical (C[C]=O) + CP(C)C[S] | 75.4 |
| C-P | C[P]CSC(C)=O + methyl radical ([CH3]) | 75.0 |
| C-S | CC(=O)[S] + [CH2]P(C)C | 73.8 |
| C-P | [CH2]SC(C)=O + C[P]C | 68.6 |